Distorted molecules, calculated positions (Å), relaxed positions (Å), forces (eV/Å, ±0.009) and work on the way back, half of force times distance (eV). Atoms in the order of the SMILES, hydrogens last

## COc1nccc(Cl)n1

14
positions, relaxed positions, forces, work
C -0.033 -2.552 0.634 -0.033 -2.552 0.634 -0.014 0.029 -0.007 0.000
O -0.504 -1.722 -0.427 -0.504 -1.722 -0.427 0.041 -0.267 0.139 0.000
C -0.247 -0.421 -0.321 -0.247 -0.421 -0.321 -0.991 1.188 -2.129 0.000
N 0.410 0.027 0.740 0.410 0.027 0.740 0.853 1.536 1.107 0.000
C 0.628 1.348 0.764 0.628 1.348 0.764 0.041 -2.085 0.660 0.000
C 0.205 2.200 -0.235 0.205 2.200 -0.235 2.492 4.434 3.244 0.000
C -0.426 1.842 -1.271 -0.474 1.585 -1.284 -3.184 -9.863 -2.988 1.363
Cl -1.051 2.553 -2.591 -1.051 2.553 -2.591 -0.461 1.554 -1.262 0.000
N -0.710 0.297 -1.353 -0.710 0.297 -1.353 0.790 3.192 0.547 0.000
H -0.485 -2.261 1.579 -0.485 -2.261 1.579 0.006 -0.033 0.011 0.000
H 1.049 -2.486 0.722 1.049 -2.486 0.722 0.002 -0.031 0.010 0.000
H -0.334 -3.557 0.360 -0.334 -3.557 0.360 0.007 0.000 0.008 0.000
H 1.163 1.726 1.625 1.163 1.726 1.625 -0.035 0.025 -0.074 0.000
H 0.383 3.262 -0.213 0.383 3.262 -0.213 0.453 0.321 0.730 0.000

Sum of the work: 1.363 eV. Energy above the relaxed shape: 1.589 eV

## NC/N=C/OC(F)(F)F

14
positions, relaxed positions, forces, work
N -1.405 -2.365 -0.351 -1.495 -2.456 -0.362 -3.372 -1.846 -2.321 0.248
C -1.355 -1.195 0.431 -1.383 -1.240 0.402 0.755 -1.001 -0.806 0.024
N -0.876 -0.107 -0.443 -0.895 -0.109 -0.391 1.683 0.863 3.174 0.066
C 0.157 0.451 0.093 0.130 0.460 0.039 -3.523 1.700 -6.086 0.220
O 0.612 1.565 -0.711 0.641 1.521 -0.681 0.854 -1.655 2.930 0.093
C 1.742 2.101 -0.086 1.742 2.105 -0.157 -1.064 0.121 -6.367 0.226
F 2.724 1.248 -0.058 2.755 1.246 -0.036 0.850 -1.071 1.180 0.027
F 2.127 3.020 -1.000 2.105 3.080 -0.960 0.088 0.592 0.975 0.036
F 1.475 2.614 1.026 1.512 2.610 1.056 -0.023 1.113 2.875 0.040
H -2.093 -2.341 -1.180 -2.096 -2.304 -1.161 1.471 0.272 2.016 0.022
H -0.579 -2.770 -0.716 -0.590 -2.726 -0.723 1.093 0.176 0.070 -0.002
H -0.711 -1.512 1.282 -0.740 -1.429 1.266 -0.132 1.016 -0.197 0.046
H -2.354 -1.002 0.793 -2.372 -0.969 0.767 -0.109 0.406 0.084 0.007
H 0.710 0.210 0.908 0.686 0.209 0.942 1.431 -0.688 2.474 0.025

Sum of the work: 1.077 eV. Energy above the relaxed shape: 1.066 eV

## C#CCCOCC(C)C

23
positions, relaxed positions, forces, work
C -2.030 -4.509 1.103 -2.087 -4.557 1.056 -2.782 -6.194 5.007 0.110
C -1.843 -3.640 0.339 -1.813 -3.579 0.407 -0.527 -1.348 0.849 -0.020
C -1.451 -2.543 -0.275 -1.453 -2.379 -0.343 3.094 8.352 -5.042 0.853
C -0.383 -1.507 0.449 -0.473 -1.515 0.432 -1.924 -1.970 -2.887 0.119
O -0.264 -0.385 -0.457 -0.187 -0.385 -0.354 2.111 0.752 3.549 0.264
C 0.774 0.452 0.363 0.748 0.470 0.272 -2.757 2.144 -3.205 0.201
C 1.074 1.795 -0.311 0.988 1.684 -0.604 -5.733 -7.486 -10.233 2.161
C 2.176 2.509 -0.013 2.092 2.539 0.004 4.835 -3.099 2.870 -0.225
C -0.239 2.460 -0.727 -0.292 2.486 -0.785 -1.208 -4.619 6.347 -0.212
H -2.489 -5.374 1.835 -2.339 -5.421 1.618 1.729 2.833 -2.494 0.334
H -2.218 -1.758 -0.587 -2.346 -1.794 -0.562 0.140 -1.281 0.813 0.024
H -0.986 -2.641 -1.304 -1.005 -2.656 -1.297 -0.280 -0.640 1.035 0.011
H 0.561 -1.973 0.584 0.441 -2.080 0.644 0.910 -0.607 -0.041 -0.023
H -0.793 -1.341 1.401 -0.911 -1.216 1.391 -0.616 1.060 1.301 0.096
H 1.641 -0.076 0.417 1.688 -0.071 0.441 2.287 -1.794 0.479 0.055
H 0.355 0.742 1.278 0.365 0.788 1.251 -0.839 -0.447 1.773 -0.038
H 1.445 1.280 -1.614 1.318 1.317 -1.580 -1.072 0.895 2.905 0.134
H 2.269 3.269 -0.626 2.293 3.409 -0.621 1.106 3.631 -2.946 0.260
H 3.067 1.720 -0.015 3.022 1.980 0.113 -1.415 2.413 0.599 0.384
H 1.779 2.830 0.866 1.797 2.901 0.991 0.985 1.958 3.922 0.323
H -1.089 1.922 -1.178 -1.085 1.870 -1.204 0.787 -1.779 0.696 0.039
H -0.719 2.784 0.208 -0.633 2.872 0.178 0.001 0.803 -0.182 0.038
H -0.303 3.078 -1.430 -0.127 3.337 -1.447 1.166 6.425 -5.112 0.978

Sum of the work: 5.866 eV. Energy above the relaxed shape: 6.205 eV